Calculated bond dissociation enthalpies (isolated molecules, 298.15 K, from a machine-learned potential, ±0.02 eV):

C=CN1CC(Br)CC1=O

bond: radicals formed | bond dissociation enthalpy (eV)
- C-Br: C=CN1C[CH]CC1=O + [Br] | 2.926
- C-H: C=CN1[CH]C(Br)CC1=O + [H] | 3.889
- C-H: C=CN1CC(Br)[CH]C1=O + [H] | 4.048
- C-H: C=CN1C[C](Br)CC1=O + [H] | 4.193
- C-N: [CH]=C + O=C1CC(Br)C[N]1 | 4.793
- C-H: C=[C]N1CC(Br)CC1=O + [H] | 4.844
- C-H: [CH]=CN1CC(Br)CC1=O + [H] | 4.892

CS(=O)C=COCC(C)(C)C

- C-S: [CH3] + CC(C)(C)COC=C[S]=O | 2.193
- C-S: C[S]=O + [CH]=COCC(C)(C)C | 2.871
- C-O: CS(=O)C=C[O] + [CH2]C(C)(C)C | 2.938
- C-C: [CH2]OC=CS(C)=O + C[C](C)C | 3.801
- C-C: C[C](C)COC=CS(C)=O + [CH3] | 3.854
- C-H: CS(=O)C=CO[CH]C(C)(C)C + [H] | 4.257
- C-O: [CH]=CS(C)=O + CC(C)(C)C[O] | 4.354
- C-H: [CH2]S(=O)C=COCC(C)(C)C + [H] | 4.406
- C-H: [CH2]C(C)(C)COC=CS(C)=O + [H] | 4.454
- C-H: CS(=O)[C]=COCC(C)(C)C + [H] | 4.664
- C-H: CS(=O)C=[C]OCC(C)(C)C + [H] | 4.682

C=CCC=CC(=O)CC#N

- C-H: C=C[CH]C=CC(=O)CC#N + [H] | 3.166
- C-C: C=CCC=C[C]=O + [CH2]C#N | 3.236
- C-C: [CH]=C + [CH2]C=CC(=O)CC#N | 3.590
- C-C: [CH2]C=C + [CH]=CC(=O)CC#N | 3.806
- C-H: C=CCC=CC(=O)[CH]C#N + [H] | 3.867
- C-C: [CH]=CCC=C + N#CC[C]=O | 4.327
- C-H: C=CC[C]=CC(=O)CC#N + [H] | 4.671
- C-H: C=[C]CC=CC(=O)CC#N + [H] | 4.696
- C-H: C=CCC=[C]C(=O)CC#N + [H] | 4.747
- C-H: [CH]=CCC=CC(=O)CC#N + [H] | 4.830
- C-C: [CH2]C(=O)C=CCC=C + [C]#N | 4.922

COc1ccc2nc(N(C)C)[nH]c2c1

- C-O: [CH3] + CN(C)c1nc2ccc([O])cc2[nH]1 | 2.497
- C-N: C[N]c1nc2ccc(OC)cc2[nH]1 + [CH3] | 2.838
- N-H: COc1ccc2c(c1)[N]C(N(C)C)=N2 + [H] | 3.418
- C-H: [CH2]N(C)c1nc2ccc(OC)cc2[nH]1 + [H] | 3.945
- C-H: [CH2]Oc1ccc2nc(N(C)C)[nH]c2c1 + [H] | 4.197
- C-O: C[O] + CN(C)c1nc2cc[c]cc2[nH]1 | 4.364
- C-N: COc1ccc2n[c][nH]c2c1 + C[N]C | 4.480
- C-H: COc1[c]cc2nc(N(C)C)[nH]c2c1 + [H] | 4.886
- C-H: COc1[c]c2[nH]c(N(C)C)nc2cc1 + [H] | 4.916
- C-H: COc1c[c]c2nc(N(C)C)[nH]c2c1 + [H] | 4.952

COc1nc(NC(C)=O)co1

- C-O: [CH3] + CC(=O)Nc1coc([O])n1 | 2.246
- C-N: COc1nc([NH])co1 + C[C]=O | 3.474
- C-C: COc1nc(N[C]=O)co1 + [CH3] | 3.900
- N-H: COc1nc([N]C(C)=O)co1 + [H] | 4.081
- C-H: [CH2]C(=O)Nc1coc(OC)n1 + [H] | 4.238
- C-H: [CH2]Oc1nc(NC(C)=O)co1 + [H] | 4.332
- C-O: C[O] + CC(=O)Nc1co[c]n1 | 4.904
- C-N: COc1n[c]co1 + CC([NH])=O | 5.158
- C-H: COc1nc(NC(C)=O)[c]o1 + [H] | 5.259

CC#CC=C(C)C(F)(F)F

- C-H: [CH2]C(=CC#CC)C(F)(F)F + [H] | 3.716
- C-H: [CH2]C#CC=C(C)C(F)(F)F + [H] | 3.815
- C-H: CC#C[C]=C(C)C(F)(F)F + [H] | 4.463
- C-C: CC#CC=[C]C(F)(F)F + [CH3] | 4.680
- C-C: C[C]=CC#CC + F[C](F)F | 4.731
- C-F: CC#CC=C(C)[C](F)F + [F] | 4.891
- C-C: [CH3] + [C]#CC=C(C)C(F)(F)F | 5.427
- C-C: [C]#CC + [CH]=C(C)C(F)(F)F | 6.079

CC(=O)C1CCN(C(C)(C)C)C(=O)C1

- C-C: C[C]=O + CC(C)(C)N1CC[CH]CC1=O | 3.508
- C-C: C[C](C)N1CCC(C(C)=O)CC1=O + [CH3] | 3.574
- C-C: [CH3] + CC(C)(C)N1CCC([C]=O)CC1=O | 3.681
- C-N: CC(=O)C1CC[N]C(=O)C1 + C[C](C)C | 3.729
- C-H: CC(=O)[C]1CCN(C(C)(C)C)C(=O)C1 + [H] | 3.837
- C-H: CC(=O)C1C[CH]N(C(C)(C)C)C(=O)C1 + [H] | 3.901
- C-H: CC(=O)C1[CH]C(=O)N(C(C)(C)C)CC1 + [H] | 4.062
- C-H: [CH2]C(=O)C1CCN(C(C)(C)C)C(=O)C1 + [H] | 4.174
- C-H: CC(=O)C1[CH]CN(C(C)(C)C)C(=O)C1 + [H] | 4.295
- C-H: [CH2]C(C)(C)N1CCC(C(C)=O)CC1=O + [H] | 4.430

O=[N+]([O-])CCCF

- C-N: O=[N+][O-] + [CH2]CCF | 2.681
- C-C: [CH2][N+](=O)[O-] + [CH2]CF | 3.961
- C-C: [CH2]C[N+](=O)[O-] + [CH2]F | 4.036
- C-H: O=[N+]([O-])[CH]CCF + [H] | 4.211
- C-H: O=[N+]([O-])CC[CH]F + [H] | 4.360
- C-H: O=[N+]([O-])C[CH]CF + [H] | 4.371
- C-F: [CH2]CC[N+](=O)[O-] + [F] | 4.902